**Computed conformers (gas phase, atoms numbered as in the SMILES, hydrogens last, machine-learned potential, ±0.004 eV)**

c1cc2c(cn1)[C@@H](CN[C@@H]1CCc3nc[nH]c3S1)C2:

| conformer | shape | energy above the lowest (eV) |
| --- | --- | --- |
| 1 | C4-C7-C8-N9 48°; C7-C8-N9-C10 174°; C8-N9-C10-C11 -179° | 0.000 |
| 2 | C4-C7-C8-N9 165°; C7-C8-N9-C10 66°; C8-N9-C10-C11 176° | 0.035 |
| 3 | C4-C7-C8-N9 167°; C7-C8-N9-C10 -173°; C8-N9-C10-C11 -164° | 0.076 |
| 4 | C4-C7-C8-N9 -73°; C7-C8-N9-C10 170°; C8-N9-C10-C11 57° | 0.078 |
| 5 | C4-C7-C8-N9 170°; C7-C8-N9-C10 174°; C8-N9-C10-C11 58° | 0.081 |

c1cc2c(cn1)[C@@H](CN[C@H]1CCc3nc[nH]c3S1)C2:

| conformer | shape | energy above the lowest (eV) |
| --- | --- | --- |
| 1 | C4-C7-C8-N9 48°; C7-C8-N9-C10 172°; C8-N9-C10-C11 166° | 0.000 |
| 2 | C4-C7-C8-N9 -177°; C7-C8-N9-C10 -70°; C8-N9-C10-C11 -180° | 0.003 |
| 3 | C4-C7-C8-N9 50°; C7-C8-N9-C10 -175°; C8-N9-C10-C11 -58° | 0.023 |
| 4 | C4-C7-C8-N9 -71°; C7-C8-N9-C10 -180°; C8-N9-C10-C11 -60° | 0.041 |
| 5 | C4-C7-C8-N9 49°; C7-C8-N9-C10 175°; C8-N9-C10-C11 59° | 0.065 |